C50 fullerenes with a closed shell (from a machine-learned potential, ±17 kJ/mol), calculated

| cage | pairs of pentagons that share an edge | roundness (shortest over longest axis) | energy above the lowest C50 cage with a closed shell (kJ/mol) |
| --- | --- | --- | --- |
| C50 no. 162 | 10 | 0.68 | 524 |
| C50 no. 84 | 11 | 0.64 | 608 |
| C50 no. 27 | 14 | 0.54 | 924 |
| C50 no. 143 | 9 | 0.77 | 355 |